## Reaction thermochemistry (calculated, isolated molecules, 298.15 K, ±0.7 kcal/mol)

| reaction | heat of reaction (kcal/mol) |
| --- | --- |
| OCCCc1ccc(Cl)cc1 + C ⇌ CCO + CCc1ccc(Cl)cc1 | 3.5 |
| CS(=O)(=O)c1ccc(C=O)cn1 + OO ⇌ CS(=O)(=O)c1ccc(C(=O)O)cn1 + O | -87.6 |